## Bond lengths and angles of COC(CC1CC1)OC (computed, isolated molecules, atoms numbered as in the SMILES, hydrogens last)

{"bond": "C1-O2", "length_angstrom": 1.415}
{"bond": "O2-C3", "length_angstrom": 1.400}
{"bond": "C3-C4", "length_angstrom": 1.516}
{"bond": "C4-C5", "length_angstrom": 1.503}
{"bond": "C5-C6", "length_angstrom": 1.500}
{"bond": "C6-C7", "length_angstrom": 1.506}
{"bond": "C3-O8", "length_angstrom": 1.408}
{"bond": "O8-C9", "length_angstrom": 1.417}
{"bond": "C7-C5", "length_angstrom": 1.502}

{"angle": "C1-O2-C3", "value_degrees": 112.8}
{"angle": "O2-C3-C4", "value_degrees": 107.0}
{"angle": "O2-C3-O8", "value_degrees": 112.1}
{"angle": "C4-C3-O8", "value_degrees": 113.8}
{"angle": "C3-C4-C5", "value_degrees": 112.2}
{"angle": "C4-C5-C6", "value_degrees": 119.3}
{"angle": "C4-C5-C7", "value_degrees": 119.0}
{"angle": "C6-C5-C7", "value_degrees": 60.2}
{"angle": "C5-C6-C7", "value_degrees": 60.0}
{"angle": "C6-C7-C5", "value_degrees": 59.8}
{"angle": "C3-O8-C9", "value_degrees": 114.6}